## Bond dissociation enthalpy by substituent, computed (isolated molecules, 298.15 K, ±2 kJ/mol)

substituent: molecule | product | bond dissociation enthalpy (kJ/mol)
oxiranyl: O=CN(CC1CCC1)CC1CO1 | O=[C]N(CC1CCC1)CC1CO1 + [H] | 395.4
methylsulfinyl: CS(=O)CN(C=O)CC1CCC1 | CS(=O)CN([C]=O)CC1CCC1 + [H] | 399.2
H: CN(C=O)CC1CCC1 | CN([C]=O)CC1CCC1 + [H] | 392.8
dimethylamino: CN(C)CN(C=O)CC1CCC1 | CN(C)CN([C]=O)CC1CCC1 + [H] | 393.0
methyl: CCN(C=O)CC1CCC1 | CCN([C]=O)CC1CCC1 + [H] | 394.1
benzyl: O=CN(CCc1ccccc1)CC1CCC1 | O=[C]N(CCc1ccccc1)CC1CCC1 + [H] | 392.7
carbamoyl: NC(=O)CN(C=O)CC1CCC1 | NC(=O)CN([C]=O)CC1CCC1 + [H] | 402.4
acetoxy: CC(=O)OCN(C=O)CC1CCC1 | CC(=O)OCN([C]=O)CC1CCC1 + [H] | 401.2
methoxy: COCN(C=O)CC1CCC1 | COCN([C]=O)CC1CCC1 + [H] | 393.0